Torsional energies (calculated, gas phase, the rest relaxed at each angle, atoms numbered as in the SMILES, hydrogens last, machine-learned potential, ±0.4 kJ/mol):

CC(C)c1cccc(-c2cccs2)c1:

C7-C8-C9-C10 angle (degrees): energy (kJ/mol)
- 0: 1
- 60: 5
- 120: 5
- 180: 2
- 240: 5
- 300: 5

F[C@@H](Cl)C1CCC1:

F1-C2-C4-C5 angle (degrees): energy (kJ/mol)
- 0: 19
- 60: 0
- 120: 17
- 180: 0
- 240: 17
- 300: 3